Computed forces (eV/Å, ±0.009) and positions (Å), distorted molecules. Atoms in the order of the SMILES, hydrogens last

C[C@H]1CO[C@@H](P(=O)(O)O)C1

Energy above the relaxed shape: 1.071 eV

atom Fx Fy Fz x y z
C1 -1.696 1.332 -1.339 -0.531 2.598 0.600
C2 -0.087 -1.511 -1.972 -0.506 1.173 0.983
C3 -0.470 0.617 -0.653 -1.558 0.284 0.286
O4 0.935 -1.729 0.788 -1.096 -1.033 0.400
C5 -1.300 2.422 -2.558 0.374 -1.065 0.423
P6 -4.362 0.434 0.699 0.889 -1.780 -1.197
O7 0.505 -0.533 0.112 0.647 -0.836 -2.296
O8 4.266 0.732 -2.832 2.302 -2.317 -0.986
O9 1.887 0.451 -0.455 0.012 -3.149 -1.195
C10 2.685 0.174 1.500 0.748 0.439 0.517
H11 0.695 -0.051 -0.004 0.165 3.237 1.114
H12 0.219 0.053 -0.384 -1.510 2.990 0.934
H13 0.139 -0.181 1.490 -0.482 2.748 -0.530
H14 0.084 -0.228 1.515 -0.674 1.069 2.015
H15 0.944 0.137 -0.527 -2.586 0.309 0.737
H16 -0.409 0.645 0.580 -1.564 0.462 -0.812
H17 0.416 -1.087 1.677 0.721 -1.646 1.206
H18 -2.013 -1.500 2.724 2.913 -1.911 -1.762
H19 -0.702 0.498 0.173 -0.906 -3.047 -0.989
H20 -1.269 -0.058 -2.219 1.560 0.553 1.385
H21 -0.464 -0.615 1.685 1.112 0.855 -0.494

C=C[C@H](N)S/C=C/OC(F)(F)F

Energy above the relaxed shape: 0.835 eV

atom Fx Fy Fz x y z
C1 0.043 -0.010 0.042 1.476 1.594 2.161
C2 -0.009 0.002 -0.014 1.743 1.805 0.874
C3 -0.037 0.001 0.054 0.715 2.095 -0.175
N4 0.056 -0.002 -0.012 -0.617 2.157 0.354
S5 -0.009 -0.016 -0.020 0.947 0.886 -1.575
C6 0.020 -0.057 0.039 0.613 -0.595 -0.707
C7 0.023 0.291 -0.186 -0.444 -1.333 -1.031
O8 -1.273 -0.134 0.007 -0.643 -2.548 -0.398
C9 -1.440 0.958 0.351 -1.760 -3.213 -0.757
F10 -0.568 0.944 -0.284 -1.831 -4.309 -0.033
F11 -0.655 0.604 0.817 -1.753 -3.548 -2.047
F12 3.933 -2.573 -0.786 -3.083 -2.344 -0.509
H13 -0.027 0.007 -0.021 2.273 1.373 2.857
H14 -0.021 0.002 -0.002 0.471 1.663 2.550
H15 0.012 -0.001 -0.007 2.762 1.750 0.512
H16 0.006 0.001 -0.020 0.947 3.042 -0.663
H17 -0.017 -0.004 0.005 -0.893 1.254 0.719
H18 -0.008 -0.002 -0.010 -1.273 2.401 -0.374
H19 -0.001 0.014 0.012 1.293 -0.924 0.069
H20 -0.025 -0.028 0.036 -1.163 -1.061 -1.790

O/C=C/C=C/C=C\F

Energy above the relaxed shape: 0.392 eV

atom Fx Fy Fz x y z
O1 0.215 0.576 1.438 3.664 1.496 0.467
C2 2.766 -1.170 -6.389 2.591 0.927 -0.051
C3 -2.543 -0.155 2.248 1.416 0.649 0.390
C4 0.021 -0.037 -0.133 0.353 0.011 -0.350
C5 0.075 0.032 0.028 -0.864 -0.260 0.159
C6 -0.009 0.001 0.001 -1.911 -0.904 -0.604
C7 0.024 0.004 -0.010 -3.126 -1.188 -0.136
F8 -0.007 -0.004 0.006 -3.479 -0.883 1.125
H9 0.464 0.281 0.338 3.410 1.718 1.367
H10 -0.689 0.543 2.335 2.855 0.641 -1.174
H11 -0.344 -0.067 0.172 1.224 0.929 1.420
H12 0.022 -0.001 -0.013 0.564 -0.261 -1.379
H13 0.007 -0.003 -0.018 -1.088 0.006 1.185
H14 -0.004 -0.005 -0.003 -1.713 -1.183 -1.630
H15 0.002 0.005 -0.003 -3.919 -1.670 -0.684

C=CC[C@H](C)P(C)(C)=O

Energy above the relaxed shape: 0.359 eV

atom Fx Fy Fz x y z
C1 -0.488 -1.373 0.612 -0.818 -2.034 2.861
C2 0.586 1.778 -1.180 -0.601 -0.801 2.515
C3 1.579 1.883 0.160 0.345 -0.415 1.424
C4 -1.080 -0.026 0.457 -0.321 0.349 0.257
C5 2.761 -0.510 -1.974 -1.336 -0.550 -0.454
P6 0.765 0.241 1.432 0.893 1.148 -0.823
C7 -1.095 -1.166 -0.546 1.667 -0.146 -1.773
C8 -1.936 -0.207 -0.512 -0.010 2.137 -1.975
O9 -0.136 -0.212 -0.237 1.858 1.955 -0.033
H10 -0.238 -0.254 0.349 -1.524 -2.261 3.631
H11 0.165 -0.304 -0.129 -0.305 -2.846 2.386
H12 -0.057 -0.023 0.158 -1.133 0.025 2.972
H13 -1.193 -0.990 -0.428 1.169 0.284 1.830
H14 -0.010 -0.471 0.119 0.872 -1.260 0.999
H15 0.255 -0.250 -0.106 -0.875 1.210 0.687
H16 -1.714 -0.735 1.696 -2.052 -0.938 0.168
H17 -0.385 0.747 0.547 -0.807 -1.438 -0.909
H18 -0.445 0.549 -0.441 -1.809 -0.081 -1.289
H19 0.557 0.541 0.431 0.915 -0.726 -2.368
H20 0.524 0.138 -0.286 2.354 0.310 -2.458
H21 0.119 0.258 -0.001 2.170 -0.865 -1.125
H22 0.333 0.233 -0.360 0.682 2.600 -2.651
H23 0.720 0.611 0.438 -0.749 1.519 -2.557
H24 0.415 -0.461 -0.201 -0.576 2.929 -1.445